# Computed conformers of NC(=O)c1cnc(Oc2cc(CCO)[nH]c2C(F)F)cn1 (isolated molecules, atoms numbered as in the SMILES, hydrogens last, from a machine-learned potential, ±0.4 kJ/mol)

conformer: shape | ΔE (kJ/mol)
- 1: H22-N1-C2-O3 1°; N1-C2-C4-C5 -180°; N6-C7-O8-C9 -5°; C7-O8-C9-C10 -66°; C10-C11-C12-C13 130°; hydrogen bond N15-H···O14 2.17 Å | 0.0
- 2: H22-N1-C2-O3 0°; N1-C2-C4-C5 -180°; N6-C7-O8-C9 -1°; C7-O8-C9-C10 -128°; C10-C11-C12-C13 -128°; hydrogen bond N15-H···O14 2.18 Å | 0.1
- 3: H22-N1-C2-O3 -1°; N1-C2-C4-C5 179°; N6-C7-O8-C9 -6°; C7-O8-C9-C10 -94°; C10-C11-C12-C13 130°; hydrogen bond N15-H···O14 2.18 Å | 0.6
- 4: H22-N1-C2-O3 179°; N1-C2-C4-C5 -180°; N6-C7-O8-C9 9°; C7-O8-C9-C10 107°; C10-C11-C12-C13 -129°; hydrogen bond N15-H···O14 2.17 Å | 0.9
- 5: H22-N1-C2-O3 179°; N1-C2-C4-C5 180°; N6-C7-O8-C9 3°; C7-O8-C9-C10 62°; C10-C11-C12-C13 -141°; hydrogen bond N15-H···O14 2.12 Å | 2.8